# Conformers of C=C[C@@H]1C=C1C(C)=O (calculated, gas phase, atoms numbered as in the SMILES, hydrogens last, ±0.1 kcal/mol)

conformer  shape                                 ΔE (kcal/mol)
1          C1-C2-C3-C4 -147°; C4-C5-C6-C7 7°     0.00
2          C1-C2-C3-C4 -152°; C4-C5-C6-C7 -171°  0.19
3          C1-C2-C3-C4 68°; C4-C5-C6-C7 13°      1.04
4          C1-C2-C3-C4 -75°; C4-C5-C6-C7 4°      3.94